**Bonds broken and formed, computed (gas phase, 298.15 K, bond dissociation enthalpies in kJ/mol, from a machine-learned potential, ±2 kJ/mol)**

O=C(NCC1CC1)OC[N+](=O)[O-] + O -> O=C(NCC1CC1)OCO + O=[NH+][O-]: ΔH 29.6 kJ/mol
  broken: C-N in O=C(NCC1CC1)OC[N+](=O)[O-] 251.3, O-H in O 496.4
  formed: C-O in O=C(NCC1CC1)OCO 423.6, N-H in O=[NH+][O-] 294.5